**Reaction thermochemistry, computed (gas phase, 298.15 K, ±0.7 kcal/mol)**

reaction: type | reaction enthalpy (kcal/mol) | ΔG (kcal/mol) | log10 K
COC(=O)n1ccnc1N + O[N+](=O)[O-] (nitric acid) → COC(=O)n1c([N+](=O)[O-])cnc1N + O (water): nitration of the aromatic ring with nitric acid | -21.9 | -20.6 | 15.1
COC(=O)n1ccnc1N + ClCl (chlorine) → Nc1nccn1C(=O)OCCl + Cl (hydrogen chloride): chlorination of a saturated carbon | -27.4 | -26.7 | 19.6
COC(=O)n1ccnn1 + O[N+](=O)[O-] (nitric acid) → COC(=O)n1cc([N+](=O)[O-])nn1 + O (water): nitration of the aromatic ring with nitric acid | -22.4 | -21.3 | 15.6
COC(=O)n1ccnn1 + O[N+](=O)[O-] (nitric acid) → COC(=O)n1nncc1[N+](=O)[O-] + O (water): nitration of the aromatic ring with nitric acid | -14.6 | -13.2 | 9.7
COC(=O)n1cncn1 + ClCl (chlorine) → COC(=O)n1ncnc1Cl + Cl (hydrogen chloride): chlorination of the aromatic ring | -22.6 | -22.0 | 16.2
COC(=O)n1cncn1 + O[N+](=O)[O-] (nitric acid) → COC(=O)n1cnc([N+](=O)[O-])n1 + O (water): nitration of the aromatic ring with nitric acid | -20.3 | -19.2 | 14.0
COC(=O)n1nccn1 + O[N+](=O)[O-] (nitric acid) → COC(=O)n1ncc([N+](=O)[O-])n1 + O (water): nitration of the aromatic ring with nitric acid | -22.0 | -20.7 | 15.2
COC(=O)n1nccn1 + ClCl (chlorine) → O=C(OCCl)n1nccn1 + Cl (hydrogen chloride): chlorination of a saturated carbon | -27.1 | -26.3 | 19.3
COC(=O)n1ncnn1 + ClCl (chlorine) → COC(=O)n1nnc(Cl)n1 + Cl (hydrogen chloride): chlorination of the aromatic ring | -24.6 | -24.0 | 17.6
COC(=O)n1ncnn1 + ClCl (chlorine) → O=C(OCCl)n1ncnn1 + Cl (hydrogen chloride): chlorination of a saturated carbon | -26.4 | -25.7 | 18.8
COC(=O)n1nnc(F)c1OCC=O + [H][H] (hydrogen) → COC(=O)n1nnc(F)c1OCCO: hydrogenation of the C=O bond | -23.2 | -13.4 | 9.9
COC(=O)n1nnc(F)c1OCC=O + OO (hydrogen peroxide) → COC(=O)n1nnc(F)c1OCC(=O)O + O (water): oxidation of the C(=O)-H group with hydrogen peroxide | -88.1 | -85.9 | 62.9
COC(C(F)(F)F)S(=O)(=O)c1cc(C=O)oc1S(N)(=O)=O + NO (hydroxylamine) → COC(C(F)(F)F)S(=O)(=O)c1cc(C=NO)oc1S(N)(=O)=O + O (water): oxime formation | -15.8 | -14.0 | 10.2
COC(C(F)(F)F)S(=O)(=O)c1cc(C=O)oc1S(N)(=O)=O + ClCl (chlorine) → COC(Cl)(C(F)(F)F)S(=O)(=O)c1cc(C=O)oc1S(N)(=O)=O + Cl (hydrogen chloride): chlorination of a saturated carbon | -21.2 | -20.2 | 14.8